Proton affinities, computed (isolated molecules, 298.15 K, machine-learned potential, ±0.5 kcal/mol)

**CN(C)c1cc(Br)n[nH]1**

| ion formed | atom | proton affinity (kcal/mol) |
| --- | --- | --- |
| CN(C)c1cc(Br)[nH+][nH]1 | N | 224.4 |
| C[NH+](C)c1cc(Br)n[nH]1 | N | 207.8 |

**CN(C)c1cc(C#N)[nH]n1**

| ion formed | atom | proton affinity (kcal/mol) |
| --- | --- | --- |
| C[NH+](C)c1cc(C#N)[nH]n1 | N | 214.3 |
| CN(C)c1cc(C#[NH+])[nH]n1 | N | 190.8 |

**CN(C)c1cc(C(F)(F)F)n[nH]1**

| ion formed | atom | proton affinity (kcal/mol) |
| --- | --- | --- |
| CN(C)c1cc(C(F)(F)F)[nH+][nH]1 | N | 218.3 |
| C[NH+](C)c1cc(C(F)(F)F)n[nH]1 | N | 204.4 |

**CN(C)c1cc(C2CC2)n[nH]1**

| ion formed | atom | proton affinity (kcal/mol) |
| --- | --- | --- |
| CN(C)c1cc(C2CC2)[nH+][nH]1 | N | 234.2 |
| C[NH+](C)c1cc(C2CC2)n[nH]1 | N | 214.8 |